# Electron affinities of radicals (calculated, gas phase, 298.15 K, ±0.5 kcal/mol)

radical: anion; electron affinity (kcal/mol)
- NC[C](O)C(=O)OCC1CC1: NC[C-](O)C(=O)OCC1CC1; 32.1
- NC[C](O)C(=O)OCC=O: NC[C-](O)C(=O)OCC=O; 39.0
- NC[C](O)C(=O)OCC(N)=O: NC[C-](O)C(=O)OCC(N)=O; 41.1
- NCC(O)C(=O)O[CH]C(N)=O: NCC(O)C(=O)O[CH-]C(N)=O; 43.2
- NC[C](O)C(=O)OCBr: NC[C-](O)C(=O)OCBr; 43.8
- NC(=O)COC(=O)[C](O)F: NC(=O)COC(=O)[C-](O)F; 44.5
- NC(=O)[CH]OC(=O)C(O)c1ccccc1: NC(=O)[CH-]OC(=O)C(O)c1ccccc1; 45.6
- NC(=O)[CH]OC(=O)C(O)C=O: NC(=O)[CH-]OC(=O)C(O)C=O; 47.0
- NC(=O)COC(=O)[C](O)c1ccccc1: NC(=O)COC(=O)[C-](O)c1ccccc1; 47.3
- NC(=O)[CH]OC(=O)C(O)F: NC(=O)[CH-]OC(=O)C(O)F; 48.5
- NCC(O)C(=O)O[CH]C=O: NCC(O)C(=O)O[CH-]C=O; 52.4
- NC(=O)[CH]OC(=O)C(O)[N+](=O)[O-]: NC(=O)[CH-]OC(=O)C(O)[N+](=O)[O-]; 52.5
- NCC([O])C(=O)OCC1CC1: NCC([O-])C(=O)OCC1CC1; 57.2
- NC(=O)COC(=O)[C](O)C=O: NC(=O)COC(=O)[C-](O)C=O; 63.2
- NCC([O])C(=O)OCBr: NCC([O-])C(=O)OCBr; 63.3
- NCC([O])C(=O)OCC=O: NCC([O-])C(=O)OCC=O; 64.7
- NC(=O)COC(=O)C([O])c1ccccc1: NC(=O)COC(=O)C([O-])c1ccccc1; 70.4
- NCC([O])C(=O)OCC(N)=O: NCC([O-])C(=O)OCC(N)=O; 78.8
- [NH]C(=O)COC(=O)C(O)c1ccccc1: [NH-]C(=O)COC(=O)C(O)c1ccccc1; 79.3
- [NH]C(=O)COC(=O)C(O)F: [NH-]C(=O)COC(=O)C(O)F; 81.0
- [NH]C(=O)COC(=O)C(O)C=O: [NH-]C(=O)COC(=O)C(O)C=O; 83.1
- [NH]C(=O)COC(=O)C(O)CN: [NH-]C(=O)COC(=O)C(O)CN; 84.2
- NC(=O)COC(=O)C([O])C=O: NC(=O)COC(=O)C([O-])C=O; 85.8
- [NH]C(=O)COC(=O)C(O)[N+](=O)[O-]: [NH-]C(=O)COC(=O)C(O)[N+](=O)[O-]; 86.3
- NC(=O)COC(=O)C([O])F: NC(=O)COC(=O)C([O-])F; 89.2